Bond dissociation enthalpies, computed (isolated molecules, 298.15 K, ±3 kJ/mol)

CN(C)c1nc(O)cc(F)n1:

bond	radicals formed	bond dissociation enthalpy (kJ/mol)
C-F	CN(C)c1n[c]cc(O)n1 + fluorine atom ([F])	532
C-H	CN(C)c1nc(O)[c]c(F)n1 + hydrogen atom ([H])	500
C-O	CN(C)c1n[c]cc(F)n1 + hydroxyl radical ([OH])	487
C-N	C[N]C + Oc1cc(F)n[c]n1	441
O-H	CN(C)c1nc([O])cc(F)n1 + hydrogen atom ([H])	421
C-H	[CH2]N(C)c1nc(O)cc(F)n1 + hydrogen atom ([H])	385
C-N	methyl radical ([CH3]) + C[N]c1nc(O)cc(F)n1	352

COC(=O)c1cc(C#N)nc(C(F)(F)F)n1:

bond	radicals formed	bond dissociation enthalpy (kJ/mol)
C-C	COC(=O)c1c[c]nc(C(F)(F)F)n1 + [C]#N	514
C-H	COC(=O)c1[c]c(C#N)nc(C(F)(F)F)n1 + hydrogen atom ([H])	495
C-F	COC(=O)c1cc(C#N)nc([C](F)F)n1 + fluorine atom ([F])	486
C-O	methoxy radical (C[O]) + N#Cc1cc([C]=O)nc(C(F)(F)F)n1	432
C-C	COC(=O)c1cc(C#N)n[c]n1 + F[C](F)F	429
C-H	[CH2]OC(=O)c1cc(C#N)nc(C(F)(F)F)n1 + hydrogen atom ([H])	418
C-C	CO[C]=O + N#Cc1c[c]nc(C(F)(F)F)n1	416
C-O	methyl radical ([CH3]) + N#Cc1cc(C([O])=O)nc(C(F)(F)F)n1	382

COC(=O)c1cc(C(C)C)nc(Br)n1:

bond	radicals formed	bond dissociation enthalpy (kJ/mol)
C-H	COC(=O)c1[c]c(C(C)C)nc(Br)n1 + hydrogen atom ([H])	488
C-H	[CH2]C(C)c1cc(C(=O)OC)nc(Br)n1 + hydrogen atom ([H])	429
C-O	methoxy radical (C[O]) + CC(C)c1cc([C]=O)nc(Br)n1	426
C-C	COC(=O)c1c[c]nc(Br)n1 + isopropyl radical (C[CH]C)	421
C-H	[CH2]OC(=O)c1cc(C(C)C)nc(Br)n1 + hydrogen atom ([H])	416
C-C	CO[C]=O + CC(C)c1c[c]nc(Br)n1	415
C-O	methyl radical ([CH3]) + CC(C)c1cc(C([O])=O)nc(Br)n1	373
C-H	COC(=O)c1cc([C](C)C)nc(Br)n1 + hydrogen atom ([H])	358
C-Br	COC(=O)c1cc(C(C)C)n[c]n1 + bromine atom ([Br])	326
C-C	C[CH]c1cc(C(=O)OC)nc(Br)n1 + methyl radical ([CH3])	324

COC(=O)c1cc(N(C)C)nc(C(C)=O)n1:

bond	radicals formed	bond dissociation enthalpy (kJ/mol)
C-H	COC(=O)c1[c]c(N(C)C)nc(C(C)=O)n1 + hydrogen atom ([H])	478
C-N	COC(=O)c1c[c]nc(C(C)=O)n1 + C[N]C	426
C-O	methoxy radical (C[O]) + CC(=O)c1nc([C]=O)cc(N(C)C)n1	424
C-C	CO[C]=O + CC(=O)c1n[c]cc(N(C)C)n1	419
C-H	[CH2]OC(=O)c1cc(N(C)C)nc(C(C)=O)n1 + hydrogen atom ([H])	415
C-H	[CH2]C(=O)c1nc(C(=O)OC)cc(N(C)C)n1 + hydrogen atom ([H])	399
C-H	[CH2]N(C)c1cc(C(=O)OC)nc(C(C)=O)n1 + hydrogen atom ([H])	387
C-C	COC(=O)c1cc(N(C)C)n[c]n1 + acetyl radical (C[C]=O)	383
C-O	methyl radical ([CH3]) + CC(=O)c1nc(C([O])=O)cc(N(C)C)n1	368
C-C	COC(=O)c1cc(N(C)C)nc([C]=O)n1 + methyl radical ([CH3])	364
C-N	C[N]c1cc(C(=O)OC)nc(C(C)=O)n1 + methyl radical ([CH3])	342